Geometry and vibrations, calculated (gas phase, Å, at the energy minimum)

N[C@@H](C[SiH3])[C@H]1CO1, C4H11NOSi

18
C4H11NOSi
H -0.21 1.43 1.61
Si -0.47 -1.90 0.82
H 0.55 -1.86 -1.40
H 0.95 0.45 -1.83
H 0.76 -2.39 1.47
H -1.75 2.23 0.98
H -1.36 -3.06 0.61
N 1.56 0.27 0.21
C 0.54 0.23 -0.83
C -0.77 1.81 0.77
C -0.49 1.29 -0.56
H -1.16 -0.95 1.71
H -1.03 -1.12 -1.46
H -1.28 1.34 -1.30
H 1.96 1.20 0.26
O 0.01 2.57 -0.17
H 2.31 -0.37 -0.01
C -0.11 -1.16 -0.87

Vibrational wavenumbers, cm⁻¹: 71, 114, 161, 196, 244, 283, 316, 379, 494, 527, 600, 639, 744, 791, 858, 869, 907, 929, 951, 962, 978, 995, 1040, 1104, 1109, 1164, 1178, 1181, 1220, 1275, 1294, 1369, 1418, 1452, 1462, 1529, 1645, 2233, 2261, 2264, 2965, 3029, 3075, 3123, 3129, 3230, 3498, 3588
Zero-point energy: 388 kJ/mol
Entropy at 298.15 K (vibrations below 60 cm^-1 counted as 60): 377.9 J/(mol K)
Rotational constants (GHz): 3.736, 1.367, 1.256

C#C[C@@H]1CC[C@@H](OC(C)=O)C[C@@H]1CC, C12H18O2

32
C12H18O2
C -0.54 1.91 3.20
H -2.87 0.86 -0.82
H -0.60 1.71 -1.32
H 3.44 0.81 0.19
H -2.49 0.78 0.89
C -1.52 -0.71 -0.28
H 0.07 -1.95 0.44
C -0.20 1.74 2.06
H 2.86 1.75 1.57
C 0.77 0.09 0.46
H -0.68 -0.94 1.67
H 3.97 0.41 1.82
H 0.37 -1.59 -3.66
O -1.32 -3.07 -1.52
H -2.29 -1.45 -0.09
H 0.98 2.23 0.42
H 2.29 -1.24 1.15
C -1.05 -2.08 -2.16
C 0.20 1.51 0.66
C -0.61 -2.06 -3.59
C 1.95 -0.22 1.37
H 1.12 0.06 -0.58
C 3.12 0.74 1.23
H -0.83 2.07 4.21
O -1.12 -0.83 -1.66
H 1.61 -0.22 2.41
C -0.33 -0.96 0.63
C -2.07 0.70 -0.11
H -1.31 -1.46 -4.18
H -1.38 2.74 -0.13
C -0.98 1.75 -0.29
H -0.58 -3.07 -3.97

Vibrational wavenumbers, cm⁻¹: 38, 48, 63, 76, 84, 124, 146, 154, 211, 219, 250, 270, 321, 334, 375, 424, 444, 452, 480, 587, 608, 626, 640, 643, 646, 684, 770, 801, 839, 875, 888, 926, 938, 957, 985, 1022, 1043, 1049, 1058, 1065, 1072, 1109, 1123, 1150, 1175, 1184, 1230, 1260, 1282, 1287, 1305, 1323, 1347, 1365, 1372, 1383, 1392, 1400, 1405, 1411, 1417, 1420, 1478, 1480, 1488, 1488, 1494, 1498, 1507, 1517, 1795, 2163, 3015, 3029, 3034, 3036, 3046, 3048, 3057, 3065, 3070, 3094, 3095, 3098, 3103, 3107, 3117, 3139, 3180, 3461
Zero-point energy: 731 kJ/mol
Entropy at 298.15 K (vibrations below 60 cm^-1 counted as 60): 512.5 J/(mol K)
Rotational constants (GHz): 1.106, 0.439, 0.377

C#C[C@@H]1CC[C@@H](OC(C)=O)C[C@H]1CC, C12H18O2

32
C12H18O2
O 3.24 -0.06 0.98
H 5.29 1.09 -0.02
C -3.05 -1.32 -0.27
C 4.49 1.03 -0.76
H -0.70 -2.49 -0.75
H -2.93 0.49 1.51
C -1.97 0.96 1.29
H -0.46 2.08 2.41
H -0.88 -0.88 1.27
H 0.05 1.41 -0.52
H -2.04 0.18 -1.32
C -1.80 -0.65 -0.65
C -4.06 -1.90 0.04
C 1.12 -0.43 -0.60
H 1.40 -1.24 0.07
H -1.11 0.69 3.26
H 1.06 -1.70 -2.33
C -0.90 -1.64 -1.40
H -4.95 -2.40 0.31
O 2.32 0.21 -1.06
C 3.31 0.34 -0.16
C 0.25 0.56 0.14
H 4.83 0.49 -1.64
C -1.08 -0.06 0.58
C 0.41 -0.98 -1.82
H -2.08 2.15 3.10
H 0.22 -0.16 -2.52
H -1.43 -2.02 -2.28
H -2.17 1.79 0.61
H 4.21 2.03 -1.08
H 0.79 0.93 1.01
C -1.37 1.50 2.59

Vibrational wavenumbers, cm⁻¹: 41, 46, 62, 72, 87, 117, 133, 156, 201, 227, 236, 275, 289, 349, 366, 413, 429, 455, 480, 516, 546, 576, 613, 643, 649, 668, 775, 803, 865, 899, 910, 921, 971, 991, 1003, 1021, 1051, 1060, 1072, 1074, 1077, 1120, 1126, 1165, 1178, 1194, 1251, 1268, 1284, 1288, 1307, 1327, 1329, 1345, 1355, 1373, 1392, 1399, 1404, 1405, 1420, 1423, 1481, 1488, 1490, 1496, 1497, 1507, 1510, 1517, 1794, 2169, 2998, 3009, 3017, 3026, 3036, 3039, 3041, 3066, 3068, 3079, 3094, 3099, 3110, 3113, 3122, 3141, 3180, 3462
Zero-point energy: 731 kJ/mol
Entropy at 298.15 K (vibrations below 60 cm^-1 counted as 60): 517.5 J/(mol K)
Rotational constants (GHz): 1.172, 0.383, 0.310